Conformers, calculated (isolated molecules, atoms numbered as in the SMILES, hydrogens last, machine-learned potential, ±0.4 kJ/mol)

N#C/C=C/[C@H]1C[C@H]1CF

| conformer | shape | energy above the lowest (kJ/mol) |
| --- | --- | --- |
| 1 | C3-C4-C5-C6 150°; C6-C7-C8-F9 -84° | 0.0 |
| 2 | C3-C4-C5-C6 20°; C6-C7-C8-F9 149° | 0.4 |
| 3 | C3-C4-C5-C6 18°; C6-C7-C8-F9 -77° | 3.6 |
| 4 | C3-C4-C5-C6 -113°; C6-C7-C8-F9 155° | 3.7 |

N#C/C=C/[C@H]1C[C@@H]1CF

| conformer | shape | energy above the lowest (kJ/mol) |
| --- | --- | --- |
| 1 | C3-C4-C5-C6 17°; C6-C7-C8-F9 -148° | 0.0 |
| 2 | C3-C4-C5-C6 -92°; C6-C7-C8-F9 -151° | 1.2 |
| 3 | C3-C4-C5-C6 -144°; C6-C7-C8-F9 -36° | 11.1 |

N#C/C=C\[C@H]1C[C@H]1CF

| conformer | shape | energy above the lowest (kJ/mol) |
| --- | --- | --- |
| 1 | C3-C4-C5-C6 149°; C6-C7-C8-F9 21° | 0.0 |
| 2 | C3-C4-C5-C6 35°; C6-C7-C8-F9 148° | 4.7 |
| 3 | C3-C4-C5-C6 36°; C6-C7-C8-F9 -80° | 11.0 |

N#C/C=C\[C@H]1C[C@@H]1CF

| conformer | shape | energy above the lowest (kJ/mol) |
| --- | --- | --- |
| 1 | C3-C4-C5-C6 143°; C6-C7-C8-F9 -151° | 0.0 |
| 2 | C3-C4-C5-C6 -34°; C6-C7-C8-F9 -149° | 7.7 |
| 3 | C3-C4-C5-C6 -114°; C6-C7-C8-F9 -35° | 8.1 |
| 4 | C3-C4-C5-C6 31°; C6-C7-C8-F9 -148° | 8.4 |
| 5 | C3-C4-C5-C6 27°; C6-C7-C8-F9 -35° | 12.2 |

CC(C)COO

| conformer | shape | energy above the lowest (kJ/mol) |
| --- | --- | --- |
| 1 | C1-C2-C4-O5 -58°; C2-C4-O5-O6 -67°; C4-O5-O6-H16 -119° | 0.0 |
| 2 | C1-C2-C4-O5 -178°; C2-C4-O5-O6 72°; C4-O5-O6-H16 -116° | 1.3 |
| 3 | C1-C2-C4-O5 -175°; C2-C4-O5-O6 -176°; C4-O5-O6-H16 -116° | 1.7 |
| 4 | C1-C2-C4-O5 -63°; C2-C4-O5-O6 -176°; C4-O5-O6-H16 -116° | 3.9 |
| 5 | C1-C2-C4-O5 173°; C2-C4-O5-O6 83°; C4-O5-O6-H16 120° | 5.8 |

CO[C@H]1NC(=O)[C@H]1CC(C)=O

| conformer | shape | energy above the lowest (kJ/mol) |
| --- | --- | --- |
| 1 | C1-O2-C3-N4 78°; C5-C7-C8-C9 174°; C7-C8-C9-C10 -167° | 0.0 |
| 2 | C1-O2-C3-N4 77°; C5-C7-C8-C9 173°; C7-C8-C9-C10 -162° | 0.0 |
| 3 | C1-O2-C3-N4 75°; C5-C7-C8-C9 -78°; C7-C8-C9-C10 105° | 7.6 |